Dissociation curves (calculated, gas phase, molecules kept rigid in the shapes that they have in contact, zero with the same shapes far apart, ±0.1 kcal/mol)

CN(C)C and CF, N···C

distance (Å)  interaction energy (kcal/mol)
3.03          -1.3
3.23          -3.0
3.43          -3.4
3.63          -3.2
3.83          -2.8
4.13          -2.1
4.43          -1.6
4.93          -0.9
5.43          -0.6
6.43          -0.2
7.43          -0.1
9.43          0.0

c1ccccc1 and CCl, C···Cl

distance (Å)  interaction energy (kcal/mol)
3.29          -1.4
3.49          -2.8
3.69          -3.1
3.89          -3.0
4.09          -2.6
4.39          -2.0
4.69          -1.5
5.19          -0.9
5.69          -0.6
6.69          -0.3
7.69          -0.1
9.69          0.0

N[C@@H]1N[C@@H]1S and CCl, C···Cl

distance (Å)  interaction energy (kcal/mol)
3.12          -2.6
3.32          -4.6
3.52          -5.1
3.72          -4.8
3.92          -4.2
4.22          -3.3
4.52          -2.5
5.02          -1.6
5.52          -1.0
6.52          -0.5
7.52          -0.3
9.52          -0.1

NCNC(N)=S and C#N, S···H

distance (Å)  interaction energy (kcal/mol)
2.19          -5.1
2.39          -7.7
2.59          -8.3
2.79          -8.0
2.99          -7.2
3.29          -5.8
3.59          -4.6
4.09          -3.0
4.59          -1.9
5.59          -0.8
6.59          -0.4
8.59          -0.1

O=CC/C=C/Cl and CSC, C···S

distance (Å)  interaction energy (kcal/mol)
2.81          -4.1
3.01          -6.3
3.21          -6.9
3.41          -6.6
3.61          -5.9
3.91          -4.7
4.21          -3.7
4.71          -2.4
5.21          -1.6
6.21          -0.7
7.21          -0.4
9.21          -0.1

O and C1CCOC1, H···O

distance (Å)  interaction energy (kcal/mol)
1.45          -1.3
1.65          -6.2
1.85          -7.2
2.05          -6.7
2.25          -5.7
2.55          -4.2
2.85          -3.0
3.35          -1.8
3.85          -1.1
4.85          -0.5
5.85          -0.3
7.85          -0.1